## Tautomers, computed (gas phase, 298.15 K, machine-learned potential, ±0.02 eV)

{"tautomer_a": "FCCOc1nnc[nH]1", "tautomer_b": "FCCOc1ncn[nH]1", "delta_h_a_to_b_ev": -0.269, "delta_g_a_to_b_ev": -0.268}
{"tautomer_a": "FCCOc1nc[nH]n1", "tautomer_b": "FCCOc1ncn[nH]1", "delta_h_a_to_b_ev": -0.069, "delta_g_a_to_b_ev": -0.069}
{"tautomer_a": "C=C(O)NCC=C1C=CCC(O)=C1", "tautomer_b": "CC(=O)NCCc1cccc(O)c1", "delta_h_a_to_b_ev": -2.159, "delta_g_a_to_b_ev": -2.174}
{"tautomer_a": "CC(O)=NCCC1=CC(=O)CC=C1", "tautomer_b": "CC(=O)NCCc1cccc(O)c1", "delta_h_a_to_b_ev": -1.305, "delta_g_a_to_b_ev": -1.293}
{"tautomer_a": "CC(O)=NCC=C1C=C(O)C=CC1", "tautomer_b": "CC(=O)NCCc1cccc(O)c1", "delta_h_a_to_b_ev": -1.886, "delta_g_a_to_b_ev": -1.884}
{"tautomer_a": "CC(O)=NCC=C1C=CCC(=O)C1", "tautomer_b": "CC(=O)NCCc1cccc(O)c1", "delta_h_a_to_b_ev": -1.567, "delta_g_a_to_b_ev": -1.534}
{"tautomer_a": "C=C(O)Oc1ccc(C#N)c(CC)c1", "tautomer_b": "CCc1cc(OC(C)=O)ccc1C#N", "delta_h_a_to_b_ev": -1.073, "delta_g_a_to_b_ev": -1.089}
{"tautomer_a": "CN(C)COC(O)C=O", "tautomer_b": "CN(C)COC(=O)CO", "delta_h_a_to_b_ev": -0.812, "delta_g_a_to_b_ev": -0.815}
{"tautomer_a": "CN(C)COC(O)=CO", "tautomer_b": "CN(C)COC(=O)CO", "delta_h_a_to_b_ev": -1.172, "delta_g_a_to_b_ev": -1.214}
{"tautomer_a": "CSC1C=C(O)N(C(C)(C)C)C1", "tautomer_b": "CSC1CC(=O)N(C(C)(C)C)C1", "delta_h_a_to_b_ev": -1.127, "delta_g_a_to_b_ev": -1.138}
{"tautomer_a": "CC=C(O)C=CC(=O)CO", "tautomer_b": "C=CC(=O)CCC(=O)CO", "delta_h_a_to_b_ev": -0.256, "delta_g_a_to_b_ev": -0.219}
{"tautomer_a": "CCC(O)=CCC(=O)C=O", "tautomer_b": "C=CC(=O)CCC(=O)CO", "delta_h_a_to_b_ev": -0.155, "delta_g_a_to_b_ev": -0.159}
{"tautomer_a": "C=CC(O)=CCC(O)C=O", "tautomer_b": "C=CC(=O)CCC(=O)CO", "delta_h_a_to_b_ev": -0.610, "delta_g_a_to_b_ev": -0.603}
{"tautomer_a": "CC=C(O)CC=C(O)C=O", "tautomer_b": "C=CC(=O)CCC(=O)CO", "delta_h_a_to_b_ev": -0.329, "delta_g_a_to_b_ev": -0.295}